Isomers of C16H16N3P, computed (isolated molecules, 298.15 K, ±0.04 eV)

isomer	ΔH relative to the lowest isomer listed (eV)
CP(C)c1cnc2c(n1)C[C@H](C#Cc1ccccc1)N2	1.782
CP(C)[C@H](c1ccccn1)c1cnc2ccccc2n1	0.000